**Conformers, computed (isolated molecules, atoms numbered as in the SMILES, hydrogens last, ±0.4 kJ/mol)**

CC(=O)c1cc(C(=O)[C@H]2[C@@H](C#N)NC[C@H]2Cl)c2ocnc2c1:

conformer: shape | ΔE (kJ/mol)
- 1: C1-C2-C4-C5 0°; C5-C6-C7-O8 -20°; C6-C7-C9-C10 -179° | 0.0
- 2: C1-C2-C4-C5 0°; C5-C6-C7-O8 9°; C6-C7-C9-C10 144° | 1.3
- 3: C1-C2-C4-C5 -179°; C5-C6-C7-O8 -22°; C6-C7-C9-C10 -179° | 4.5
- 4: C1-C2-C4-C5 178°; C5-C6-C7-O8 8°; C6-C7-C9-C10 145° | 5.2
- 5: C1-C2-C4-C5 4°; C5-C6-C7-O8 32°; C6-C7-C9-C10 45° | 6.4

CC(=O)c1cc(C(=O)[C@@H]2[C@@H](C#N)NC[C@H]2Cl)c2ocnc2c1:

- 1: C1-C2-C4-C5 1°; C5-C6-C7-O8 -12°; C6-C7-C9-C10 -75° | 0.0
- 2: C1-C2-C4-C5 1°; C5-C6-C7-O8 -4°; C6-C7-C9-C10 -69° | 0.1
- 3: C1-C2-C4-C5 -180°; C5-C6-C7-O8 -7°; C6-C7-C9-C10 -68° | 2.9

C=C/C=C(/CCO)C(=O)C(N)=O:

- 1: C1-C2-C3-C4 -178°; C3-C4-C5-C6 123°; C4-C5-C6-O7 61°; C5-C6-O7-H21 56°; C3-C4-C8-O9 -39° | 0.0
- 2: C1-C2-C3-C4 -180°; C3-C4-C5-C6 112°; C4-C5-C6-O7 -58°; C5-C6-O7-H21 73°; C3-C4-C8-O9 115°; hydrogen bond O7-H···O12 2.06 Å | 0.5
- 3: C1-C2-C3-C4 178°; C3-C4-C5-C6 -96°; C4-C5-C6-O7 -55°; C5-C6-O7-H21 82°; C3-C4-C8-O9 -119°; hydrogen bond O7-H···O12 2.03 Å | 1.5
- 4: C1-C2-C3-C4 -180°; C3-C4-C5-C6 -65°; C4-C5-C6-O7 -53°; C5-C6-O7-H21 -34°; C3-C4-C8-O9 -30°; hydrogen bond O7-H···O12 1.88 Å | 2.5
- 5: C1-C2-C3-C4 -180°; C3-C4-C5-C6 124°; C4-C5-C6-O7 -61°; C5-C6-O7-H21 176°; C3-C4-C8-O9 -34° | 11.3

CC(=O)NC1CCN(C(=O)O)CC1:

- 1: C1-C2-N4-C5 -179°; C2-N4-C5-C6 76°; C7-N8-C9-O10 168°; N8-C9-O11-H23 -178° | 0.0
- 2: C1-C2-N4-C5 176°; C2-N4-C5-C6 -162°; C7-N8-C9-O10 6°; N8-C9-O11-H23 -179° | 5.1
- 3: C1-C2-N4-C5 -180°; C2-N4-C5-C6 -63°; C7-N8-C9-O10 -3°; N8-C9-O11-H23 -180° | 9.3
- 4: C1-C2-N4-C5 13°; C2-N4-C5-C6 85°; C7-N8-C9-O10 171°; N8-C9-O11-H23 -178° | 13.5
- 5: C1-C2-N4-C5 10°; C2-N4-C5-C6 -153°; C7-N8-C9-O10 -176°; N8-C9-O11-H23 179° | 18.4